Reaction thermochemistry (calculated, isolated molecules, 298.15 K, ±2 to 5 kJ/mol):

| reaction | reaction enthalpy (kJ/mol) | ΔG (kJ/mol) | log10 K |
| --- | --- | --- | --- |
| C#COc1nnc(Cl)[nH]1 + [H][H] -> C=COc1nnc(Cl)[nH]1 | -243 | -207 | 36.3 |
| C#COc1nnon1 + [H][H] -> C=COc1nnon1 | -242 | -206 | 36.1 |
| C#CSC1CCCO1 + [H][H] -> C=CSC1CCCO1 | -179 | -143 | 25.0 |
| C#CSC1CCCO1 + OO -> C#CS(=O)C1CCCO1 + O | -187 | -181 | 31.7 |
| C#CSc1c(C(C)C)nc(N(C)NC(F)(F)F)c(OC)c1Cl + C -> C#CSc1c(CC)nc(N(C)NC(F)(F)F)c(OC)c1Cl + CC | 16 | 11 | -1.9 |
| C#CSc1c(C(C)C)nc(N(C)NC(F)(F)F)c(OC)c1Cl + [H][H] -> C=CSc1c(C(C)C)nc(N(C)NC(F)(F)F)c(OC)c1Cl | -189 | -151 | 26.5 |
| C#CSc1cccc(SC2CCC3CCCC3CN2)c1 + ClCl -> C#CSc1cccc(SC2CC(Cl)C3CCCC3CN2)c1 + Cl | -119 | -115 | 20.2 |
| C#CSc1cccc(SC2CCC3CCCC3CN2)c1 + [H][H] -> C=CSc1cccc(SC2CCC3CCCC3CN2)c1 | -168 | -130 | 22.7 |
| C#CSc1nnno1 + OO -> C#CS(=O)c1nnno1 + O | -147 | -143 | 25.0 |
| C#CSc1nnno1 + [H][H] -> C=CSc1nnno1 | -198 | -162 | 28.4 |